## Cube of single atoms of S and Zn, Zn6S13, calculated

Start (Å):
Zn (0.07, 0.01, 0.05); S (2.42, -0.06, 0.13); S (4.83, 0.02, 0.04); S (5.19, 2.23, -0.02); S (5.11, 4.59, 0.13); S (3.19, 5.15, 0.02); S (0.77, 5.21, -0.03); S (-0.00, 3.47, -0.03); S (-0.02, -0.05, 3.81); S (3.47, 0.00, 5.18); S (5.17, 0.75, 5.14); S (5.16, 3.24, 5.05); Zn (4.59, 5.20, 5.08); Zn (2.11, 5.01, 5.13); Zn (-0.04, 4.81, 5.07); Zn (-0.03, 2.39, 5.11); Zn (5.14, 0.12, 2.55); S (5.08, 5.17, 2.62); S (0.03, 5.07, 2.55)

Relaxed: Zn6S13
Energy released: 447 kcal/mol, ±2%